**Geometry, calculated (gas phase, Å, at the energy minimum)**

15
C5H9N
H 1.274 -1.751 -0.101
C -1.281 -0.739 -0.059
H -1.470 -0.781 -1.131
H -2.115 -0.229 0.421
N 0.465 0.097 2.784
C 0.274 0.057 1.643
H -1.231 -1.756 0.325
C -0.061 1.439 -0.338
C 1.197 -0.731 -0.473
H -0.233 1.412 -1.414
H 2.139 -0.220 -0.282
C 0.031 0.006 0.191
H 0.862 1.984 -0.149
H 1.031 -0.764 -1.550
H -0.882 1.976 0.132
SMILES: CC(C)(C)C#N

22
C12H9N
C -0.956 0.872 2.102
H -0.572 2.232 0.495
C -1.239 -1.064 0.125
C -0.744 0.618 -1.679
C -1.394 -1.418 1.457
H -1.065 1.650 -1.844
H -1.387 -0.001 -2.310
H 0.851 0.733 -3.198
C -1.415 -0.805 3.829
N -1.545 -1.095 4.942
C -1.252 -0.447 2.449
H 1.556 -0.195 -0.371
C 0.673 0.477 -2.161
C 1.704 0.068 -1.411
C -0.804 1.210 0.765
H -0.850 1.618 2.875
C 3.031 -0.048 -1.919
H -1.346 -1.817 -0.644
C 4.165 -0.156 -2.320
H 5.160 -0.248 -2.678
C -0.945 0.251 -0.238
H -1.625 -2.436 1.734
SMILES: C#C/C=C/Cc1ccc(C#N)cc1